Calculated conformers (gas phase, atoms numbered as in the SMILES, hydrogens last, ±0.1 kcal/mol)

CO[C@@]12[C@@H](NN)S[C@@H]1N[C@@H](C(C)=O)[C@@H]2N:

| conformer | shape | ΔE (kcal/mol) |
| --- | --- | --- |
| 1 | C1-O2-C3-C4 69°; C3-C4-N5-N6 158°; C4-N5-N6-H21 -38°; N9-C10-C11-C12 -164°; C10-C14-N15-H30 177° | 0.00 |
| 2 | C1-O2-C3-C4 72°; C3-C4-N5-N6 167°; C4-N5-N6-H21 162°; N9-C10-C11-C12 18°; C10-C14-N15-H30 65° | 0.57 |
| 3 | C1-O2-C3-C4 74°; C3-C4-N5-N6 166°; C4-N5-N6-H21 162°; N9-C10-C11-C12 -45°; C10-C14-N15-H30 -47° | 2.20 |
| 4 | C1-O2-C3-C4 -156°; C3-C4-N5-N6 161°; C4-N5-N6-H21 -39°; N9-C10-C11-C12 -157°; C10-C14-N15-H30 172° | 3.47 |
| 5 | C1-O2-C3-C4 -172°; C3-C4-N5-N6 163°; C4-N5-N6-H21 -40°; N9-C10-C11-C12 -152°; C10-C14-N15-H30 93° | 3.79 |

CO[C@@]12[C@H](N)[C@H](C(C)=O)N[C@H]1S[C@@H]2NN:

| conformer | shape | ΔE (kcal/mol) |
| --- | --- | --- |
| 1 | C1-O2-C3-C4 84°; C3-C4-N5-H20 72°; C4-C6-C7-C8 -125°; S12-C13-N14-N15 61°; C13-N14-N15-H30 78°; hydrogen bond N5-H···O9 2.21 Å | 0.00 |
| 2 | C1-O2-C3-C4 -150°; C3-C4-N5-H20 75°; C4-C6-C7-C8 68°; S12-C13-N14-N15 63°; C13-N14-N15-H30 -40°; hydrogen bond N10-H···O9 2.18 Å | 4.11 |
| 3 | C1-O2-C3-C4 71°; C3-C4-N5-H20 -27°; C4-C6-C7-C8 68°; S12-C13-N14-N15 -44°; C13-N14-N15-H30 -170°; hydrogen bond N10-H···O9 2.16 Å | 4.84 |
| 4 | C1-O2-C3-C4 86°; C3-C4-N5-H20 166°; C4-C6-C7-C8 78°; S12-C13-N14-N15 -171°; C13-N14-N15-H30 -153°; hydrogen bond N10-H···O9 2.24 Å; hydrogen bond N15-H···N5 2.27 Å | 6.26 |
| 5 | C1-O2-C3-C4 84°; C3-C4-N5-H20 -51°; C4-C6-C7-C8 90°; S12-C13-N14-N15 175°; C13-N14-N15-H30 -82° | 6.84 |

CO[C@@]12[C@H](NN)S[C@@H]1N[C@H](C(C)=O)[C@@H]2N:

| conformer | shape | ΔE (kcal/mol) |
| --- | --- | --- |
| 1 | C1-O2-C3-C4 -57°; C3-C4-N5-N6 -178°; C4-N5-N6-H21 -160°; N9-C10-C11-C12 153°; C10-C14-N15-H30 -85°; hydrogen bond N5-H···O13 2.03 Å; hydrogen bond N9-H···O13 2.23 Å | 0.00 |
| 2 | C1-O2-C3-C4 -165°; C3-C4-N5-N6 177°; C4-N5-N6-H21 -153°; N9-C10-C11-C12 165°; C10-C14-N15-H30 -50°; hydrogen bond N5-H···N15 2.07 Å | 0.31 |
| 3 | C1-O2-C3-C4 67°; C3-C4-N5-N6 179°; C4-N5-N6-H21 -158°; N9-C10-C11-C12 1°; C10-C14-N15-H30 40°; hydrogen bond N5-H···N15 2.09 Å; hydrogen bond N15-H···O13 2.04 Å | 0.32 |
| 4 | C1-O2-C3-C4 66°; C3-C4-N5-N6 177°; C4-N5-N6-H21 -159°; N9-C10-C11-C12 35°; C10-C14-N15-H30 62°; hydrogen bond N5-H···N15 2.23 Å; hydrogen bond N15-H···O13 2.18 Å | 0.67 |
| 5 | C1-O2-C3-C4 -72°; C3-C4-N5-N6 75°; C4-N5-N6-H21 -32°; N9-C10-C11-C12 165°; C10-C14-N15-H30 70°; hydrogen bond N5-H···N15 2.12 Å | 1.41 |

CO[C@@]12C[C@@H](C(C)=O)SC[C@@H]1C[C@H]2NN:

| conformer | shape | ΔE (kcal/mol) |
| --- | --- | --- |
| 1 | C1-O2-C3-C4 -61°; C4-C5-C6-C7 -169°; C12-C13-N14-N15 172°; C13-N14-N15-H32 157° | 0.00 |
| 2 | C1-O2-C3-C4 -60°; C4-C5-C6-C7 -179°; C12-C13-N14-N15 173°; C13-N14-N15-H32 -38° | 1.66 |
| 3 | C1-O2-C3-C4 -60°; C4-C5-C6-C7 -168°; C12-C13-N14-N15 -60°; C13-N14-N15-H32 32° | 2.03 |
| 4 | C1-O2-C3-C4 -77°; C4-C5-C6-C7 -171°; C12-C13-N14-N15 -67°; C13-N14-N15-H32 -156° | 2.42 |
| 5 | C1-O2-C3-C4 -61°; C4-C5-C6-C7 82°; C12-C13-N14-N15 -67°; C13-N14-N15-H32 -155° | 3.04 |